## Calculated reaction enthalpies from bond strengths (gas phase, 298.15 K, bond dissociation enthalpies in kJ/mol, from a machine-learned potential, ±3 kJ/mol)

CC(C)c1cccc2cc(S(C)(=O)=O)[nH]c12 + CCl (chloromethane) → CC (ethane) + CC(Cl)c1cccc2cc(S(C)(=O)=O)[nH]c12
Broken: C-C in CC(C)c1cccc2cc(S(C)(=O)=O)[nH]c12 314, C-Cl in CCl (chloromethane) 350
Formed: C-C in CC (ethane) 377, C-Cl in CC(Cl)c1cccc2cc(S(C)(=O)=O)[nH]c12 302
ΔH = 664 - 679 = -15 kJ/mol

CCc1cc2cccc(C(=O)O)c2[nH]1 + CCl (chloromethane) → CCCc1cc2cccc(C(=O)O)c2[nH]1 + Cl (hydrogen chloride)
Broken: C-H in CCc1cc2cccc(C(=O)O)c2[nH]1 425, C-Cl in CCl (chloromethane) 350
Formed: C-C in CCCc1cc2cccc(C(=O)O)c2[nH]1 377, H-Cl in Cl (hydrogen chloride) 431
ΔH = 775 - 808 = -33 kJ/mol

CCc1cc2cccc(C(C)=O)c2[nH]1 + BrBr (bromine) → CCBr (bromoethane) + CC(=O)c1cccc2cc(Br)[nH]c12
Broken: C-C in CCc1cc2cccc(C(C)=O)c2[nH]1 463, Br-Br in BrBr (bromine) 192
Formed: C-Br in CCBr (bromoethane) 296, C-Br in CC(=O)c1cccc2cc(Br)[nH]c12 362
ΔH = 655 - 658 = -3 kJ/mol